Calculated vibrations (isolated molecules, harmonic):

CC[C@@H](Br)CF, C4H8BrF:

Harmonic vibrations (cm^-1): 101, 133, 191, 197, 238, 324, 352, 472, 657, 814, 862, 988, 1045, 1054, 1078, 1148, 1164, 1221, 1265, 1318, 1340, 1402, 1419, 1423, 1487, 1507, 1514, 1517, 3039, 3044, 3070, 3081, 3106, 3120, 3130, 3138
Zero-point energy: 3.159 eV
Entropy at 298.15 K (vibrations below 60 cm^-1 counted as 60): 363.4 J/(mol K)
Rotational constants (GHz): 2.631, 1.526, 1.010

CC(=O)Oc1coc(C)n1, C6H7NO3:

Harmonic vibrations (cm^-1): 54, 63, 86, 99, 162, 225, 287, 348, 376, 443, 583, 600, 647, 710, 711, 753, 772, 932, 953, 1007, 1041, 1067, 1072, 1072, 1137, 1224, 1274, 1325, 1372, 1413, 1423, 1481, 1487, 1489, 1494, 1630, 1641, 1818, 3061, 3069, 3129, 3144, 3174, 3187, 3355
Zero-point energy: 3.496 eV
Entropy at 298.15 K (vibrations below 60 cm^-1 counted as 60): 411.9 J/(mol K)
Rotational constants (GHz): 4.615, 0.729, 0.635

NC(=O)COC(=O)c1cccc(S)c1, C9H9NO3S:

Harmonic vibrations (cm^-1): 17, 38, 57, 67, 118, 131, 162, 186, 202, 254, 255, 289, 349, 412, 426, 452, 508, 520, 544, 573, 667, 671, 689, 748, 757, 820, 862, 916, 929, 934, 940, 998, 1015, 1030, 1041, 1102, 1110, 1128, 1159, 1189, 1260, 1292, 1310, 1339, 1372, 1416, 1462, 1492, 1511, 1615, 1625, 1641, 1779, 1788, 2719, 3089, 3144, 3184, 3200, 3202, 3222, 3614, 3757
Zero-point energy: 4.606 eV
Entropy at 298.15 K (vibrations below 60 cm^-1 counted as 60): 498.6 J/(mol K)
Rotational constants (GHz): 1.787, 0.241, 0.216